Calculated acidities of NCC1CN=NN1 (gas phase, 298.15 K, ±1.8 kJ/mol):

ion formed      atom  deprotonation enthalpy (kJ/mol)
NCC1CN=N[N-]1   N     1488.3
[NH-]CC1CN=NN1  N     1594.3